Conformers (calculated, isolated molecules, atoms numbered as in the SMILES, hydrogens last, from a machine-learned potential, ±0.4 kJ/mol)

C=C[C@@H](OC/C=C/c1ccc(Cl)cc1)[N+](=O)[O-]

conformer	shape	energy above the lowest (kJ/mol)
1	C1-C2-C3-O4 4°; C2-C3-O4-C5 -168°; C3-O4-C5-C6 66°; O4-C5-C6-C7 -120°; C6-C7-C8-C9 175°	0.00
2	C1-C2-C3-O4 5°; C2-C3-O4-C5 -156°; C3-O4-C5-C6 -64°; O4-C5-C6-C7 114°; C6-C7-C8-C9 26°	0.51
3	C1-C2-C3-O4 135°; C2-C3-O4-C5 -168°; C3-O4-C5-C6 80°; O4-C5-C6-C7 10°; C6-C7-C8-C9 14°	5.27
4	C1-C2-C3-O4 138°; C2-C3-O4-C5 -172°; C3-O4-C5-C6 -174°; O4-C5-C6-C7 -120°; C6-C7-C8-C9 13°	5.53
5	C1-C2-C3-O4 139°; C2-C3-O4-C5 -172°; C3-O4-C5-C6 180°; O4-C5-C6-C7 4°; C6-C7-C8-C9 -165°	6.64

C=C[C@@H](OC/C=C\c1ccc(Cl)cc1)[N+](=O)[O-]

conformer	shape	energy above the lowest (kJ/mol)
1	C1-C2-C3-O4 4°; C2-C3-O4-C5 -168°; C3-O4-C5-C6 165°; O4-C5-C6-C7 99°; C6-C7-C8-C9 -36°	0.00
2	C1-C2-C3-O4 136°; C2-C3-O4-C5 -171°; C3-O4-C5-C6 167°; O4-C5-C6-C7 100°; C6-C7-C8-C9 145°	1.82
3	C1-C2-C3-O4 4°; C2-C3-O4-C5 -155°; C3-O4-C5-C6 -67°; O4-C5-C6-C7 109°; C6-C7-C8-C9 -124°	4.42
4	C1-C2-C3-O4 136°; C2-C3-O4-C5 -159°; C3-O4-C5-C6 -69°; O4-C5-C6-C7 111°; C6-C7-C8-C9 56°	4.94
5	C1-C2-C3-O4 135°; C2-C3-O4-C5 -172°; C3-O4-C5-C6 63°; O4-C5-C6-C7 22°; C6-C7-C8-C9 41°	7.83

C=C[C@@H](OC/C=C\c1ccc(F)cc1)C(C)C

conformer	shape	energy above the lowest (kJ/mol)
1	C1-C2-C3-O4 116°; C2-C3-O4-C5 -76°; C3-O4-C5-C6 -78°; O4-C5-C6-C7 114°; C6-C7-C8-C9 48°	0.00
2	C1-C2-C3-O4 121°; C2-C3-O4-C5 -75°; C3-O4-C5-C6 -78°; O4-C5-C6-C7 114°; C6-C7-C8-C9 47°	2.69
3	C1-C2-C3-O4 128°; C2-C3-O4-C5 -67°; C3-O4-C5-C6 -177°; O4-C5-C6-C7 96°; C6-C7-C8-C9 145°	3.52
4	C1-C2-C3-O4 117°; C2-C3-O4-C5 -71°; C3-O4-C5-C6 -178°; O4-C5-C6-C7 -147°; C6-C7-C8-C9 -36°	4.60

C=C[C@@H](OC/C=C\c1ccc(N)cc1)C(C)(C)C

conformer	shape	energy above the lowest (kJ/mol)
1	C1-C2-C3-O4 116°; C2-C3-O4-C5 -77°; C3-O4-C5-C6 -77°; O4-C5-C6-C7 114°; C6-C7-C8-C9 47°	0.00
2	C1-C2-C3-O4 117°; C2-C3-O4-C5 -77°; C3-O4-C5-C6 -77°; O4-C5-C6-C7 112°; C6-C7-C8-C9 48°	0.07
3	C1-C2-C3-O4 115°; C2-C3-O4-C5 -73°; C3-O4-C5-C6 -74°; O4-C5-C6-C7 120°; C6-C7-C8-C9 43°	0.22
4	C1-C2-C3-O4 124°; C2-C3-O4-C5 -66°; C3-O4-C5-C6 -174°; O4-C5-C6-C7 96°; C6-C7-C8-C9 146°	2.58